Conformers (calculated, gas phase, atoms numbered as in the SMILES, hydrogens last, ±0.4 kJ/mol)

O=C(O[C@H]1C[C@@H]2CCN[C@@H]2C1)c1ccccc1

{"conformer": "1", "shape": "O1-C2-O3-C4 1°; C2-O3-C4-C5 82°; O1-C2-C12-C13 -180°", "delta_e_kj_per_mol": 0.00}
{"conformer": "2", "shape": "O1-C2-O3-C4 0°; C2-O3-C4-C5 81°; O1-C2-C12-C13 -178°", "delta_e_kj_per_mol": 1.23}
{"conformer": "3", "shape": "O1-C2-O3-C4 1°; C2-O3-C4-C5 168°; O1-C2-C12-C13 1°", "delta_e_kj_per_mol": 2.68}
{"conformer": "4", "shape": "O1-C2-O3-C4 -1°; C2-O3-C4-C5 76°; O1-C2-C12-C13 -3°", "delta_e_kj_per_mol": 5.58}

O=C(O[C@H]1C[C@H]2CCSC[C@H]21)[C@H]1CCCCN1

{"conformer": "1", "shape": "O1-C2-O3-C4 2°; C2-O3-C4-C5 -179°; O1-C2-C12-C13 -93°", "delta_e_kj_per_mol": 0.00}
{"conformer": "2", "shape": "O1-C2-O3-C4 3°; C2-O3-C4-C5 74°; O1-C2-C12-C13 93°", "delta_e_kj_per_mol": 5.33}
{"conformer": "3", "shape": "O1-C2-O3-C4 3°; C2-O3-C4-C5 78°; O1-C2-C12-C13 -92°", "delta_e_kj_per_mol": 7.20}
{"conformer": "4", "shape": "O1-C2-O3-C4 -1°; C2-O3-C4-C5 -178°; O1-C2-C12-C13 -128°", "delta_e_kj_per_mol": 15.17}
{"conformer": "5", "shape": "O1-C2-O3-C4 2°; C2-O3-C4-C5 69°; O1-C2-C12-C13 -132°", "delta_e_kj_per_mol": 15.98}

O=C(O[C@H]1C[C@H]2CCSC[C@@H]21)[C@H]1CCCCN1

{"conformer": "1", "shape": "O1-C2-O3-C4 0°; C2-O3-C4-C5 -179°; O1-C2-C12-C13 -151°; C5 on C6 equatorial; C4 on C11 equatorial; C2 on C12 equatorial", "delta_e_kj_per_mol": 0.00}
{"conformer": "2", "shape": "O1-C2-O3-C4 0°; C2-O3-C4-C5 -178°; O1-C2-C12-C13 -93°; C5 on C6 equatorial; C4 on C11 equatorial; C2 on C12 equatorial", "delta_e_kj_per_mol": 0.98}
{"conformer": "3", "shape": "O1-C2-O3-C4 0°; C2-O3-C4-C5 78°; O1-C2-C12-C13 -145°; C5 on C6 equatorial; C4 on C11 equatorial; C2 on C12 equatorial", "delta_e_kj_per_mol": 2.05}
{"conformer": "4", "shape": "O1-C2-O3-C4 1°; C2-O3-C4-C5 -54°; O1-C2-C12-C13 -142°; C5 on C6 equatorial; C4 on C11 equatorial; C2 on C12 equatorial", "delta_e_kj_per_mol": 13.08}
{"conformer": "5", "shape": "O1-C2-O3-C4 -4°; C2-O3-C4-C5 -53°; O1-C2-C12-C13 8°; C5 on C6 equatorial; C4 on C11 equatorial; C2 on C12 equatorial", "delta_e_kj_per_mol": 14.40}

O=C(O[C@H]1C[C@@H]2CCSC[C@H]21)[C@H]1CCCCN1

{"conformer": "1", "shape": "O1-C2-O3-C4 -1°; C2-O3-C4-C5 -176°; O1-C2-C12-C13 -145°; C5 on C6 equatorial; C4 on C11 equatorial; C2 on C12 equatorial", "delta_e_kj_per_mol": 0.00}
{"conformer": "2", "shape": "O1-C2-O3-C4 1°; C2-O3-C4-C5 -176°; O1-C2-C12-C13 -87°; C5 on C6 equatorial; C4 on C11 equatorial; C2 on C12 equatorial", "delta_e_kj_per_mol": 0.72}
{"conformer": "3", "shape": "O1-C2-O3-C4 2°; C2-O3-C4-C5 82°; O1-C2-C12-C13 -91°; C5 on C6 equatorial; C4 on C11 equatorial; C2 on C12 equatorial", "delta_e_kj_per_mol": 3.42}

O=C(O[C@H]1C[C@@H]2CSC[C@@H]2CS1)C1CCCNCCC1

{"conformer": "1", "shape": "O1-C2-O3-C4 -5°; C2-O3-C4-C5 153°; O1-C2-C13-C14 -122°; O3 on C4 axial; C7 on C6 equatorial; C9 on C10 axial", "delta_e_kj_per_mol": 0.00}
{"conformer": "2", "shape": "O1-C2-O3-C4 2°; C2-O3-C4-C5 84°; O1-C2-C13-C14 -89°; O3 on C4 axial; C7 on C6 equatorial; C9 on C10 axial", "delta_e_kj_per_mol": 6.82}
{"conformer": "3", "shape": "O1-C2-O3-C4 2°; C2-O3-C4-C5 86°; O1-C2-C13-C14 26°; O3 on C4 axial; C7 on C6 equatorial; C9 on C10 axial", "delta_e_kj_per_mol": 9.08}
{"conformer": "4", "shape": "O1-C2-O3-C4 0°; C2-O3-C4-C5 87°; O1-C2-C13-C14 -92°; O3 on C4 equatorial; C7 on C6 axial; C9 on C10 equatorial", "delta_e_kj_per_mol": 12.08}

O=C(O[C@H]1C[C@H]2CSCC[C@H]21)[C@H]1CCSCO1

{"conformer": "1", "shape": "O1-C2-O3-C4 -2°; C2-O3-C4-C5 -175°; O1-C2-C12-C13 8°", "delta_e_kj_per_mol": 0.00}
{"conformer": "2", "shape": "O1-C2-O3-C4 -4°; C2-O3-C4-C5 -178°; O1-C2-C12-C13 13°", "delta_e_kj_per_mol": 5.66}
{"conformer": "3", "shape": "O1-C2-O3-C4 -4°; C2-O3-C4-C5 -176°; O1-C2-C12-C13 2°", "delta_e_kj_per_mol": 5.92}
{"conformer": "4", "shape": "O1-C2-O3-C4 4°; C2-O3-C4-C5 78°; O1-C2-C12-C13 86°", "delta_e_kj_per_mol": 8.99}
{"conformer": "5", "shape": "O1-C2-O3-C4 -1°; C2-O3-C4-C5 -179°; O1-C2-C12-C13 -111°", "delta_e_kj_per_mol": 9.36}